# Calculated tautomers (gas phase, 298.15 K, from a machine-learned potential, ±0.4 kcal/mol)

| tautomer A | tautomer B | ΔH (A to B) (kcal/mol) | ΔG (A to B) (kcal/mol) |
| --- | --- | --- | --- |
| C#CCC(O)=CCOC | C#CCC(=O)CCOC | -7.3 | -8.2 |
| C#CCC(O)=CCOC | C#CC=C(O)CCOC | -4.2 | -4.7 |